## Bonds broken and formed, calculated (gas phase, 298.15 K, bond dissociation enthalpies in kJ/mol, from a machine-learned potential, ±3 kJ/mol)

NC(=O)c1nc2ccc(C3CC3)cc2[nH]1 + water (O) -> hydroxycyclopropane (OC1CC1) + NC(=O)c1nc2ccccc2[nH]1
Broken: C-C in NC(=O)c1nc2ccc(C3CC3)cc2[nH]1 472.4, O-H in water (O) 496.4
Formed: C-O in hydroxycyclopropane (OC1CC1) 429.6, C-H in NC(=O)c1nc2ccccc2[nH]1 473.6
ΔH = 968.8 - 903.2 = 65.6 kJ/mol

NC(=O)c1nc2ccc(C=O)cc2[nH]1 + chloromethane (CCl) -> methane (C) + NC(=O)c1nc2c(Cl)cc(C=O)cc2[nH]1
Broken: H-C in NC(=O)c1nc2ccc(C=O)cc2[nH]1 481.0, C-Cl in chloromethane (CCl) 349.7
Formed: H-C in methane (C) 438.0, C-Cl in NC(=O)c1nc2c(Cl)cc(C=O)cc2[nH]1 407.7
ΔH = 830.7 - 845.7 = -15.0 kJ/mol